# Computed conformers (isolated molecules, atoms numbered as in the SMILES, hydrogens last, machine-learned potential, ±0.4 kJ/mol)

## CC(C)(C)/C=C/C=C/c1ccc(C(F)(F)F)cc1

conformer,shape,relative energy (kJ/mol)
1,C1-C2-C5-C6 120°; C5-C6-C7-C8 179°; C7-C8-C9-C10 171°; C11-C12-C13-F14 107°,0.00
2,C1-C2-C5-C6 0°; C5-C6-C7-C8 180°; C7-C8-C9-C10 171°; C11-C12-C13-F14 74°,0.20
3,C1-C2-C5-C6 122°; C5-C6-C7-C8 -32°; C7-C8-C9-C10 -13°; C11-C12-C13-F14 -161°,13.38
4,C1-C2-C5-C6 -121°; C5-C6-C7-C8 33°; C7-C8-C9-C10 15°; C11-C12-C13-F14 -27°,13.46

## CC(C)(C)/C=C/C=C\c1ccc(C(F)(F)F)cc1

conformer,shape,relative energy (kJ/mol)
1,C1-C2-C5-C6 2°; C5-C6-C7-C8 177°; C7-C8-C9-C10 141°; C11-C12-C13-F14 -50°,0.00
2,C1-C2-C5-C6 119°; C5-C6-C7-C8 174°; C7-C8-C9-C10 141°; C11-C12-C13-F14 21°,0.00
3,C1-C2-C5-C6 -118°; C5-C6-C7-C8 -43°; C7-C8-C9-C10 -41°; C11-C12-C13-F14 87°,14.33
4,C1-C2-C5-C6 119°; C5-C6-C7-C8 44°; C7-C8-C9-C10 45°; C11-C12-C13-F14 92°,14.41
5,C1-C2-C5-C6 56°; C5-C6-C7-C8 43°; C7-C8-C9-C10 47°; C11-C12-C13-F14 50°,23.33

## CC(C)(C)/C=C\C=C/c1ccc(C(F)(F)F)cc1

conformer,shape,relative energy (kJ/mol)
1,C1-C2-C5-C6 -174°; C5-C6-C7-C8 171°; C7-C8-C9-C10 -40°; C11-C12-C13-F14 40°,0.00
2,C1-C2-C5-C6 5°; C5-C6-C7-C8 167°; C7-C8-C9-C10 144°; C11-C12-C13-F14 77°,1.71
3,C1-C2-C5-C6 133°; C5-C6-C7-C8 72°; C7-C8-C9-C10 39°; C11-C12-C13-F14 157°,11.62
4,C1-C2-C5-C6 135°; C5-C6-C7-C8 70°; C7-C8-C9-C10 -139°; C11-C12-C13-F14 61°,11.72
5,C1-C2-C5-C6 131°; C5-C6-C7-C8 72°; C7-C8-C9-C10 36°; C11-C12-C13-F14 -104°,12.03

## CC(C)(C)/C=C\C=C\c1ccc(C(F)(F)F)cc1

conformer,shape,relative energy (kJ/mol)
1,C1-C2-C5-C6 179°; C5-C6-C7-C8 -179°; C7-C8-C9-C10 -173°; C11-C12-C13-F14 -7°,0.00
2,C1-C2-C5-C6 179°; C5-C6-C7-C8 -178°; C7-C8-C9-C10 11°; C11-C12-C13-F14 78°,0.08
3,C1-C2-C5-C6 -179°; C5-C6-C7-C8 178°; C7-C8-C9-C10 179°; C11-C12-C13-F14 46°,0.16
4,C1-C2-C5-C6 61°; C5-C6-C7-C8 -179°; C7-C8-C9-C10 -167°; C11-C12-C13-F14 122°,0.17
5,C1-C2-C5-C6 1°; C5-C6-C7-C8 179°; C7-C8-C9-C10 -4°; C11-C12-C13-F14 -171°,1.17

## CC(C)(C)/C=C/C=C/c1ccco1

conformer,shape,relative energy (kJ/mol)
1,C1-C2-C5-C6 0°; C5-C6-C7-C8 180°; C7-C8-C9-C10 179°,0.00
2,C1-C2-C5-C6 121°; C5-C6-C7-C8 -180°; C7-C8-C9-C10 0°,5.00
3,C1-C2-C5-C6 118°; C5-C6-C7-C8 26°; C7-C8-C9-C10 -179°,13.48
4,C1-C2-C5-C6 121°; C5-C6-C7-C8 32°; C7-C8-C9-C10 12°,18.44

## CC(C)(C)/C=C/C=C\c1ccco1

conformer,shape,relative energy (kJ/mol)
1,C1-C2-C5-C6 0°; C5-C6-C7-C8 180°; C7-C8-C9-C10 180°,0.00
2,C1-C2-C5-C6 -1°; C5-C6-C7-C8 -174°; C7-C8-C9-C10 23°,3.99
3,C1-C2-C5-C6 0°; C5-C6-C7-C8 47°; C7-C8-C9-C10 4°,20.37
4,C1-C2-C5-C6 118°; C5-C6-C7-C8 45°; C7-C8-C9-C10 -176°,21.24